Distorted molecules: computed positions (Å) and forces (eV/Å, ±0.009); atoms in the order of the SMILES, hydrogens last

# N#C[C@H](O)[C@@H](O)CCc1ccccc1

Energy above the relaxed shape: 3.73 eV

atom x y z Fx Fy Fz
N1 -1.02 -3.17 -3.52 -0.01 0.00 -0.07
C2 -0.79 -3.07 -2.39 0.02 0.01 0.09
C3 -0.46 -2.88 -0.97 -0.01 -0.06 -0.02
O4 -1.41 -3.56 -0.20 0.04 0.04 -0.04
C5 -0.43 -1.39 -0.63 -0.09 0.10 0.09
O6 -0.28 -1.39 0.78 0.01 -0.04 -0.05
C7 0.70 -0.65 -1.34 0.06 -0.51 -0.56
C8 0.52 0.87 -1.37 2.23 -2.61 -5.22
C9 0.75 1.36 -0.15 -12.66 4.16 4.58
C10 -0.87 1.87 0.48 2.46 -0.49 0.23
C11 -1.02 2.36 1.77 -0.44 -0.74 -2.21
C12 0.09 2.47 2.60 1.93 -0.22 0.33
C13 1.34 2.10 2.13 -1.63 0.83 1.48
C14 1.48 1.61 0.84 6.68 -0.54 1.39
H15 0.55 -3.29 -0.80 0.00 0.00 0.00
H16 -1.33 -3.19 0.68 -0.01 0.01 0.02
H17 -1.40 -0.96 -0.91 0.02 -0.01 0.00
H18 -0.36 -0.48 1.10 -0.04 0.10 0.01
H19 0.77 -1.01 -2.37 -0.05 -0.08 -0.01
H20 1.63 -0.92 -0.84 -0.01 0.03 -0.04
H21 1.38 1.31 -1.88 0.18 -0.43 -1.34
H22 -0.36 1.11 -1.97 -0.08 0.39 0.71
H23 -1.74 1.78 -0.17 0.07 -0.05 -0.21
H24 -2.00 2.65 2.13 -0.10 0.04 -0.01
H25 -0.02 2.85 3.61 0.05 0.01 0.02
H26 2.21 2.19 2.77 -0.04 -0.05 -0.15
H27 2.46 1.31 0.48 1.41 0.13 0.98

Bond to hydrogen, length, relaxed length, force on H away from its neighbour:
C3–H15 1.10 1.10 0.00
O4–H16 0.96 0.96 0.02
C5–H17 1.10 1.10 -0.02
O6–H18 0.97 0.97 0.10
C7–H19 1.09 1.09 0.03
C7–H20 1.09 1.09 -0.03
C8–H21 1.09 1.09 0.59
C8–H22 1.09 1.09 -0.24
C10–H23 1.09 1.09 0.07
C11–H24 1.08 1.08 0.10
C12–H25 1.08 1.08 0.02
C13–H26 1.08 1.08 -0.12
C14–H27 1.09 1.09 0.91

# C=C[C@H](S)S/C=C/c1ccc(F)cc1

Energy above the relaxed shape: 9.72 eV

atom x y z Fx Fy Fz
C1 -3.39 -0.41 -1.56 -1.52 -1.31 3.46
C2 -2.60 -1.38 -2.08 0.79 2.96 -1.17
C3 -1.41 -0.85 -3.03 -2.59 -6.17 2.12
S4 -1.59 -1.62 -4.61 -0.37 -0.12 -1.43
S5 0.09 -1.52 -2.48 1.73 0.21 2.40
C6 0.21 -0.75 -0.71 -10.77 -5.57 -8.38
C7 1.26 -0.40 -0.39 13.34 7.52 9.36
C8 1.56 0.49 1.11 -3.38 -5.35 -8.76
C9 0.51 0.48 1.85 -6.74 -4.03 2.75
C10 0.77 0.92 3.05 -3.07 5.45 13.15
C11 1.89 1.83 3.69 -2.35 -6.87 -15.13
F12 2.12 2.32 4.73 0.60 3.09 8.12
C13 2.74 1.90 2.55 -2.72 0.11 4.45
C14 2.54 1.23 1.43 6.99 2.17 -5.43
H15 -4.25 -0.70 -0.72 2.11 0.60 -2.49
H16 -3.13 0.66 -1.47 -0.12 -0.86 -0.81
H17 -2.73 -2.47 -1.96 0.03 0.53 -0.17
H18 -1.42 0.11 -3.20 -0.19 4.95 -0.38
H19 -1.54 -2.85 -4.12 0.00 -0.34 -0.06
H20 -0.69 -0.50 -0.36 -3.26 0.25 1.73
H21 2.18 -0.23 -0.74 3.02 -0.75 -2.48
H22 -0.51 -0.23 1.93 2.90 1.98 -1.30
H23 -0.15 0.94 3.95 2.19 -0.64 -2.66
H24 3.64 2.25 2.69 4.92 2.72 0.55
H25 3.34 1.40 0.52 -1.52 -0.53 2.54

Bond to hydrogen, length, relaxed length, force on H away from its neighbour:
C1–H15 1.24 1.08 -3.30
C1–H16 1.10 1.09 -0.93
C2–H17 1.10 1.09 -0.55
C3–H18 0.97 1.09 4.94
S4–H19 1.32 1.34 0.29
C6–H20 1.00 1.08 3.61
C7–H21 1.00 1.08 3.52
C9–H22 1.25 1.08 -3.59
C10–H23 1.29 1.08 -3.44
C13–H24 0.98 1.08 5.59
C14–H25 1.22 1.08 -2.96

# CC(=O)N[C@H](CC(F)(F)F)C(=O)O

Energy above the relaxed shape: 4.88 eV

atom x y z Fx Fy Fz
C1 1.01 2.97 0.03 0.83 -1.83 1.99
C2 1.17 1.41 -0.18 10.98 12.69 -13.79
O3 1.82 1.11 -1.28 -0.72 -0.23 3.06
N4 0.46 0.74 0.37 -13.35 -13.23 12.11
C5 0.33 -0.78 0.38 5.60 1.95 -4.27
C6 -0.22 -1.33 -0.97 -0.87 18.03 0.97
C7 -1.70 -0.95 -1.10 2.11 0.39 -1.95
F8 -2.33 -1.32 -0.02 -1.31 0.08 0.56
F9 -2.17 -1.58 -2.18 -0.66 -0.22 0.31
F10 -1.90 0.38 -1.35 0.00 -0.98 0.85
C11 -0.10 -1.37 1.60 -2.19 0.28 1.92
O12 -0.57 -0.80 2.57 0.97 -0.65 -0.95
O13 -0.05 -2.70 1.43 -0.29 -0.76 2.11
H14 0.17 3.19 0.71 0.66 -0.02 -0.07
H15 0.80 3.42 -0.90 0.12 0.29 -0.99
H16 2.00 3.28 0.45 -0.80 0.35 -0.27
H17 -0.07 0.99 1.21 0.27 0.89 -0.44
H18 1.51 -0.94 0.32 -2.12 -0.70 0.02
H19 0.37 -0.67 -1.83 -1.41 -1.76 2.16
H20 -0.12 -2.17 -1.12 1.89 -14.80 -2.09
H21 -0.33 -3.06 2.31 0.29 0.23 -1.24

Bond to hydrogen, length, relaxed length, force on H away from its neighbour:
C1–H14 1.10 1.08 -0.55
C1–H15 1.05 1.09 0.97
C1–H16 1.12 1.08 -0.71
N4–H17 1.02 1.00 -0.28
C5–H18 1.19 1.10 -2.01
C6–H19 1.23 1.08 -3.12
C6–H20 0.86 1.09 15.06
O13–H21 0.99 0.96 -1.27

# C#CC[C@H]1C[C@H]1/C=C\C1CC1

Energy above the relaxed shape: 0.25 eV

atom x y z Fx Fy Fz
C1 -0.74 3.30 -0.68 -0.72 -1.46 2.39
C2 -1.06 2.66 0.32 0.44 0.93 -1.45
C3 -1.43 1.86 1.48 -0.89 -0.40 0.44
C4 -0.27 1.04 2.02 -1.24 -0.32 -0.21
C5 -0.56 -0.21 2.81 1.11 0.37 -0.62
C6 0.05 -0.29 1.39 1.23 0.12 1.40
C7 -0.74 -0.86 0.32 -1.47 0.22 1.58
C8 -0.32 -1.24 -0.85 1.92 -0.79 -2.65
C9 1.11 -1.15 -1.33 -0.57 0.67 0.92
C10 1.35 -0.85 -2.78 0.22 0.20 -0.48
C11 1.67 -2.21 -2.23 -0.79 -0.01 -0.39
H12 -0.45 3.90 -1.47 0.29 0.59 -0.92
H13 -2.27 1.18 1.20 0.66 0.47 0.13
H14 -1.83 2.50 2.29 0.30 -0.19 -0.47
H15 0.57 1.61 2.31 0.62 0.43 0.25
H16 -1.58 -0.53 2.92 -0.30 -0.07 -0.01
H17 0.10 -0.42 3.65 -0.23 -0.06 -0.16
H18 1.15 -0.47 1.39 -0.98 -0.16 -0.17
H19 -1.80 -1.03 0.52 0.12 0.22 0.08
H20 -1.03 -1.64 -1.57 0.28 0.07 0.23
H21 1.83 -0.67 -0.66 -0.46 -0.34 -0.14
H22 2.17 -0.20 -3.05 0.01 -0.01 0.17
H23 0.48 -0.69 -3.40 -0.02 -0.29 0.01
H24 1.00 -3.01 -2.51 -0.16 -0.16 0.00
H25 2.68 -2.51 -2.13 0.63 -0.01 0.08

Bond to hydrogen, length, relaxed length, force on H away from its neighbour:
C1–H12 1.03 1.06 1.13
C3–H13 1.12 1.09 -0.82
C3–H14 1.11 1.10 -0.56
C4–H15 1.06 1.08 0.79
C5–H16 1.07 1.08 0.30
C5–H17 1.09 1.08 -0.25
C6–H18 1.11 1.07 -0.94
C7–H19 1.09 1.08 -0.14
C8–H20 1.09 1.08 -0.36
C9–H21 1.09 1.08 -0.54
C10–H22 1.08 1.09 -0.04
C10–H23 1.08 1.08 -0.03
C11–H24 1.08 1.08 0.22
C11–H25 1.06 1.07 0.61

# C=CC/C=N/C[S@](C)=O

Energy above the relaxed shape: 0.27 eV

atom x y z Fx Fy Fz
C1 -0.17 -0.62 2.45 0.00 -0.02 0.04
C2 -1.18 0.23 2.33 -0.07 0.04 0.01
C3 -1.42 1.15 1.16 1.19 0.31 0.02
C4 -0.19 1.25 0.24 -5.36 -2.46 -3.03
N5 -0.38 0.84 -1.00 1.01 0.96 2.26
C6 0.82 0.89 -1.79 0.06 0.00 -0.21
S7 1.80 -0.64 -1.58 0.01 -0.04 -0.07
C8 0.50 -1.80 -2.00 0.02 -0.02 0.04
O9 2.04 -0.77 -0.12 0.00 0.03 0.05
H10 0.59 -0.73 1.69 0.00 0.00 -0.01
H11 -0.09 -1.25 3.33 0.00 0.01 -0.01
H12 -1.93 0.29 3.12 -0.02 -0.02 0.03
H13 -1.61 2.16 1.54 -0.09 0.00 0.07
H14 -2.30 0.84 0.60 0.22 0.01 -0.20
H15 0.68 1.60 0.60 3.01 1.20 1.11
H16 0.59 0.99 -2.85 0.02 -0.01 -0.03
H17 1.52 1.68 -1.48 0.01 -0.02 -0.05
H18 0.93 -2.79 -1.87 -0.01 0.02 -0.01
H19 -0.33 -1.66 -1.32 0.00 0.00 0.00
H20 0.20 -1.65 -3.03 -0.01 0.00 -0.02

Bond to hydrogen, length, relaxed length, force on H away from its neighbour:
C1–H10 1.08 1.08 0.01
C1–H11 1.09 1.09 -0.01
C2–H12 1.09 1.09 0.03
C3–H13 1.10 1.10 0.04
C3–H14 1.09 1.09 -0.08
C4–H15 1.00 1.09 3.42
C6–H16 1.09 1.09 0.02
C6–H17 1.10 1.10 -0.02
C8–H18 1.09 1.09 -0.02
C8–H19 1.08 1.08 0.00
C8–H20 1.08 1.08 0.02

# C[Si](C)(C)C(=O)CC(=O)c1ccc(F)cc1

Energy above the relaxed shape: 5.56 eV

atom x y z Fx Fy Fz
C1 -0.33 0.87 -2.02 -2.36 1.34 -2.04
Si2 -1.77 1.28 -0.76 0.64 0.19 -3.20
C3 -3.36 0.81 -1.71 -2.28 -2.10 6.12
C4 -1.61 3.10 -0.23 -3.88 -2.01 2.13
C5 -1.68 -0.03 0.64 7.87 12.70 -0.48
O6 -2.26 -0.95 0.69 -7.77 -12.31 0.75
C7 -0.58 0.32 1.70 -2.43 0.44 4.47
C8 0.70 0.53 1.20 8.19 -0.15 -3.93
O9 1.31 1.59 0.85 -3.05 -2.77 1.57
C10 1.62 -0.89 0.87 -2.83 7.36 2.23
C11 0.95 -2.02 1.17 9.74 -2.47 -3.60
C12 1.81 -3.13 0.85 -3.99 -1.57 0.65
C13 3.08 -2.95 0.44 1.30 -3.01 0.09
F14 3.91 -4.06 0.25 -1.17 0.90 -0.03
C15 3.69 -1.77 0.29 3.78 3.63 -0.56
C16 2.94 -0.57 0.57 0.04 -4.62 -1.03
H17 -0.51 -0.11 -2.49 0.82 -0.13 0.79
H18 -0.45 1.51 -3.01 -0.23 -0.59 1.97
H19 0.62 1.18 -1.67 1.08 -0.61 0.38
H20 -3.64 1.45 -2.45 -0.65 1.32 -2.52
H21 -3.65 -0.31 -1.79 1.01 2.05 -0.42
H22 -4.26 1.08 -0.80 2.29 -0.50 -2.28
H23 -0.75 3.27 0.35 1.20 0.20 0.63
H24 -2.55 3.10 0.57 2.17 0.61 -1.78
H25 -1.76 3.86 -0.96 -0.18 0.25 -0.51
H26 -0.61 -0.45 2.59 0.20 1.12 -1.83
H27 -0.71 1.32 2.21 -1.01 -0.74 -0.58
H28 0.05 -2.16 1.42 -6.86 -0.71 1.92
H29 1.32 -4.13 0.80 0.93 0.69 0.36
H30 4.84 -1.84 -0.01 -2.81 0.58 0.75
H31 3.29 0.41 0.44 0.24 0.95 0.00

Bond to hydrogen, length, relaxed length, force on H away from its neighbour:
C1–H17 1.10 1.09 -0.36
C1–H18 1.18 1.09 -1.94
C1–H19 1.06 1.08 0.92
C3–H20 1.02 1.08 2.84
C3–H21 1.16 1.10 -2.20
C3–H22 1.31 1.09 -3.27
C4–H23 1.05 1.09 1.36
C4–H24 1.23 1.08 -2.81
C4–H25 1.06 1.09 0.55
C7–H26 1.18 1.09 -2.12
C7–H27 1.13 1.09 -0.80
C11–H28 0.94 1.08 7.15
C12–H29 1.11 1.08 -1.04
C15–H30 1.19 1.08 -2.94
C16–H31 1.05 1.08 0.97

# C=CC[C@H](C=O)CCC#N

Energy above the relaxed shape: 0.85 eV

atom x y z Fx Fy Fz
C1 0.02 2.05 2.30 -0.02 -0.05 -0.02
C2 -0.53 0.90 1.90 0.02 0.04 0.03
C3 0.24 -0.32 1.51 -0.01 0.00 -0.02
C4 -0.03 -0.74 0.05 -0.01 -0.02 0.00
C5 0.55 -2.11 -0.15 0.02 -0.02 -0.01
O6 1.42 -2.38 -0.94 -0.03 0.01 0.01
C7 0.51 0.27 -0.95 0.28 0.02 0.20
C8 0.03 0.01 -2.38 4.17 -0.20 0.23
C9 -1.31 0.07 -2.48 -13.88 0.51 -0.52
N10 -2.58 0.11 -2.50 8.97 -0.32 0.18
H11 1.09 2.16 2.35 0.01 0.01 0.01
H12 -0.59 2.89 2.57 0.00 0.01 0.00
H13 -1.61 0.82 1.85 0.00 0.00 -0.01
H14 1.31 -0.14 1.64 0.00 0.00 0.00
H15 -0.03 -1.15 2.17 0.01 0.00 -0.01
H16 -1.12 -0.83 -0.06 -0.02 0.00 -0.01
H17 0.13 -2.90 0.51 0.00 0.01 0.00
H18 0.21 1.27 -0.64 -0.02 -0.01 -0.02
H19 1.60 0.23 -0.94 0.00 0.00 0.02
H20 0.37 -0.97 -2.72 0.24 -0.05 -0.02
H21 0.45 0.76 -3.06 0.25 0.04 -0.04

Bond to hydrogen, length, relaxed length, force on H away from its neighbour:
C1–H11 1.08 1.08 0.01
C1–H12 1.07 1.07 0.01
C2–H13 1.08 1.08 0.00
C3–H14 1.09 1.09 0.00
C3–H15 1.09 1.09 -0.01
C4–H16 1.10 1.10 0.02
C5–H17 1.11 1.11 -0.01
C7–H18 1.09 1.09 -0.01
C7–H19 1.09 1.09 0.00
C8–H20 1.09 1.09 0.13
C8–H21 1.10 1.10 0.15

# C=C(Br)CO/C=C/CC

Energy above the relaxed shape: 9.96 eV

atom x y z Fx Fy Fz
C1 -3.82 -0.78 -0.64 -9.00 1.15 7.38
C2 -2.72 -1.02 -1.15 5.73 -0.49 -6.31
Br3 -2.84 -1.87 -2.94 0.14 0.06 0.05
C4 -1.26 -0.56 -0.97 -18.37 -24.05 19.33
O5 -1.50 0.09 0.34 4.42 -0.97 2.71
C6 -0.05 0.12 1.22 0.65 -1.51 -9.43
C7 1.18 -0.01 0.41 -9.28 -0.68 -0.11
C8 2.32 0.48 1.05 3.03 -3.39 0.69
C9 3.08 1.45 0.29 -0.92 5.19 8.01
H10 -3.78 -0.47 0.60 -0.03 -0.35 -3.87
H11 -5.08 -1.03 -0.93 4.51 0.46 0.36
H12 -0.87 -0.02 -1.31 15.78 23.36 -17.11
H13 -0.68 -1.49 -0.86 -0.08 0.33 0.02
H14 -0.28 0.52 2.12 -0.30 1.17 2.55
H15 1.08 -0.50 -0.70 0.70 1.56 3.08
H16 2.11 0.66 2.09 -0.05 0.84 0.45
H17 2.84 -0.50 1.10 1.17 0.56 0.35
H18 2.49 2.40 0.29 -0.11 -0.55 -0.28
H19 3.90 1.85 0.96 0.09 -0.89 -1.26
H20 3.26 1.29 -0.63 1.92 -1.80 -6.62

Bond to hydrogen, length, relaxed length, force on H away from its neighbour:
C1–H10 1.28 1.08 -3.84
C1–H11 1.32 1.09 -4.48
C4–H12 0.75 1.10 32.87
C4–H13 1.10 1.09 -0.32
C6–H14 1.01 1.09 2.80
C7–H15 1.22 1.09 -3.49
C8–H16 1.08 1.09 0.59
C8–H17 1.11 1.09 0.07
C9–H18 1.12 1.09 -0.41
C9–H19 1.13 1.09 -1.00
C9–H20 0.95 1.09 7.07